**Reaction enthalpies from bond strengths (calculated, isolated molecules, 298.15 K, bond dissociation enthalpies in kcal/mol, from a machine-learned potential, ±0.6 kcal/mol)**

O=C1CCCC1c1ccc(F)cc1 + N -> NC1CCCC1=O + Fc1ccccc1
Broken: C-C in O=C1CCCC1c1ccc(F)cc1 94.2, N-H in N 107.2
Formed: C-N in NC1CCCC1=O 78.6, C-H in Fc1ccccc1 113.7
ΔH = 201.4 - 192.3 = 9.1 kcal/mol

O=C1CCCC1c1ccccc1 + ClCl -> O=C1CC(Cl)CC1c1ccccc1 + Cl
Broken: C-H in O=C1CCCC1c1ccccc1 98.1, Cl-Cl in ClCl 57.8
Formed: C-Cl in O=C1CC(Cl)CC1c1ccccc1 83.8, H-Cl in Cl 103.0
ΔH = 155.9 - 186.8 = -30.9 kcal/mol

O=CC1CCC(c2ccc(F)cc2)C1=O + F -> Fc1ccc(F)cc1 + O=CC1CCCC1=O
Broken: C-C in O=CC1CCC(c2ccc(F)cc2)C1=O 93.8, F-H in F 136.3
Formed: C-F in Fc1ccc(F)cc1 126.3, C-H in O=CC1CCCC1=O 91.2
ΔH = 230.1 - 217.5 = 12.6 kcal/mol